Geometry of CC(C)(C)c1cccc(C(=O)Oc2occ3ccccc23)c1, C19H18O3, computed (isolated molecules, Å, at the energy minimum)

40
CC(C)(C)c1cccc(C(=O)Oc2occ3ccccc23)c1 C19H18O3
H 3.3245 2.8591 -4.4117
C 0.8980 1.9010 -3.7674
H 0.9697 0.9126 -4.2217
C -4.4189 -2.4445 4.0667
H 0.0631 1.6155 -1.0426
C 0.9271 0.9829 -0.8939
C -2.7431 -3.1263 1.8320
O -1.5319 -0.2481 3.7091
H 4.2381 2.3171 -3.0071
H -0.0581 1.9671 -3.2499
C 3.0809 -0.6886 -0.4202
H 1.9064 -1.5263 1.1752
C 0.8720 0.0449 0.1323
C 2.0736 2.1489 -2.8161
O -0.2927 -0.9765 1.9183
H -5.5874 -4.0875 3.4285
C -3.8685 -3.8319 2.1248
H -2.9056 0.0283 5.2342
H 1.0063 3.6428 -1.6382
C -2.6658 -0.5847 4.3871
H 4.0233 0.3082 -2.0522
C -1.3974 -1.1126 2.6910
H 3.9297 -1.3348 -0.2470
H 0.9011 2.6462 -4.5640
C -4.7058 -3.4898 3.2445
C -0.3726 -0.0132 0.9311
H -4.1505 -4.6727 1.5073
C 1.9379 3.5432 -2.1940
H -5.0583 -2.2002 4.9031
C 1.9539 -0.8010 0.3779
C -2.4107 -2.0239 2.6733
C 2.0561 1.1043 -1.7058
H 2.7631 3.7425 -1.5102
H -2.1163 -3.3856 0.9909
O -1.3461 0.6637 0.7728
C 3.1300 0.2508 -1.4485
H 3.5085 1.1341 -4.1034
C -3.2477 -1.6728 3.7965
C 3.3663 2.1043 -3.6265
H 1.9481 4.3037 -2.9762

Rotational constants (GHz): 0.787, 0.112, 0.111